One bond to hydrogen stretched or pressed, calculated positions (nm) and forces (kJ/mol/nm, ±9). Atoms in the order of the SMILES, hydrogens last

molecule                                bond     relaxed length (nm)  length (nm)  force on H, away from its neighbour (kJ/mol/nm)  energy above the relaxed shape (kJ/mol)
O=[N+]([O-])c1ccc([C@H]2CC[C@H]2CF)cc1  C14–H26  0.1082               0.1299       -4009                                            53.2
C=CCC(=O)CC(=O)OC(F)(F)F                C6–H20   0.1090               0.1002       3659                                             14.9
COP(=O)(OC)OCS                          C1–H12   0.1084               0.1410       -4485                                            98.9
N#C[C@](N)([SiH3])CN                    N7–H16   0.1012               0.1316       -5131                                            107.1

**O=[N+]([O-])c1ccc([C@H]2CC[C@H]2CF)cc1**

{"atoms": ["O", "N", "O", "C", "C", "C", "C", "C", "C", "C", "C", "C", "F", "C", "C", "H", "H", "H", "H", "H", "H", "H", "H", "H", "H", "H", "H"],
 "positions": [[-0.2822, 0.2971, 0.2932], [-0.2144, 0.203, 0.3316], [-0.196, 0.1737, 0.4489], [-0.1502, 0.1192, 0.2297], [-0.1694, 0.1496, 0.096], [-0.1086, 0.0698, -0.0001], [-0.0299, -0.0395, 0.0367], [0.039, -0.1264, -0.0641], [-0.0158, -0.1466, -0.2071], [0.1298, -0.1481, -0.259], [0.1746, -0.0807, -0.1271], [0.197, 0.0678, -0.1381], [0.0985, 0.1278, -0.2164], [-0.0132, -0.0669, 0.1729], [-0.0727, 0.0118, 0.2703], [-0.2305, 0.2343, 0.0687], [-0.1221, 0.094, -0.1044], [0.056, -0.2242, -0.0188], [-0.0765, -0.2353, -0.2236], [-0.0689, -0.0591, -0.2433], [0.1498, -0.0933, -0.3507], [0.1694, -0.249, -0.2677], [0.2631, -0.1227, -0.0789], [0.1945, 0.1163, -0.0405], [0.2926, 0.0882, -0.1864], [0.0586, -0.169, 0.2089], [-0.0607, -0.009, 0.3755]],
 "forces": [[-4.0, 2.0, -16.0], [17.0, -15.0, 67.0], [-2.0, 2.0, -34.0], [-24.0, 23.0, -64.0], [-14.0, 38.0, -43.0], [-20.0, 25.0, 93.0], [158.0, -242.0, 0.0], [-9.0, 15.0, -22.0], [18.0, -18.0, 3.0], [-13.0, -10.0, 11.0], [16.0, -6.0, 12.0], [14.0, -2.0, 11.0], [-15.0, 10.0, -5.0], [1956.0, -2787.0, 988.0], [148.0, -207.0, 166.0], [13.0, -23.0, 7.0], [8.0, -14.0, -9.0], [-7.0, 5.0, 13.0], [1.0, 3.0, -1.0], [-15.0, 16.0, -18.0], [6.0, 1.0, -11.0], [-2.0, 5.0, -2.0], [-12.0, 10.0, -1.0], [1.0, -8.0, 1.0], [3.0, 4.0, -3.0], [-2212.0, 3152.0, -1117.0], [-10.0, 19.0, -28.0]]}

**C=CCC(=O)CC(=O)OC(F)(F)F**

{"atoms": ["C", "C", "C", "C", "O", "C", "C", "O", "O", "C", "F", "F", "F", "H", "H", "H", "H", "H", "H", "H"],
 "positions": [[-0.01, -0.1845, -0.1206], [-0.1198, -0.1094, -0.1282], [-0.2024, -0.0689, -0.0097], [-0.1941, 0.0796, 0.0203], [-0.2914, 0.1454, 0.0489], [-0.0577, 0.1463, 0.0094], [0.0514, 0.0708, 0.0791], [0.0393, -0.0056, 0.1697], [0.1736, 0.1054, 0.0242], [0.2863, 0.0476, 0.0769], [0.3025, 0.0777, 0.2045], [0.2846, -0.0841, 0.064], [0.3886, 0.0954, 0.0086], [0.0465, -0.2103, -0.2089], [0.0257, -0.2223, -0.0256], [-0.1527, -0.0732, -0.225], [-0.3078, -0.0921, -0.0241], [-0.1672, -0.1213, 0.0792], [-0.0644, 0.2459, 0.0533], [-0.0333, 0.1569, -0.0872]],
 "forces": [[-8.0, 13.0, -10.0], [7.0, 2.0, -10.0], [-42.0, 26.0, -34.0], [-80.0, 33.0, 80.0], [48.0, -44.0, -26.0], [-806.0, -331.0, 3335.0], [-47.0, -39.0, 105.0], [22.0, 12.0, -13.0], [0.0, 8.0, -6.0], [10.0, -7.0, -5.0], [0.0, 11.0, -1.0], [4.0, 0.0, -8.0], [-22.0, -3.0, 5.0], [0.0, -4.0, -6.0], [1.0, -6.0, 15.0], [3.0, -1.0, 8.0], [22.0, 1.0, 5.0], [12.0, -20.0, 29.0], [-18.0, -32.0, 62.0], [893.0, 382.0, -3528.0]]}

**COP(=O)(OC)OCS**

{"atoms": ["C", "O", "P", "O", "O", "C", "O", "C", "S", "H", "H", "H", "H", "H", "H", "H", "H", "H"],
 "positions": [[-0.0361, -0.0289, -0.2349], [-0.0841, -0.0731, -0.107], [-0.0203, -0.008, 0.0208], [-0.0104, 0.1377, 0.0195], [-0.1053, -0.0712, 0.1361], [-0.2386, -0.0216, 0.1565], [0.1178, -0.0826, 0.0363], [0.2305, -0.0088, 0.0849], [0.3131, 0.0882, -0.0417], [0.0702, -0.0505, -0.2443], [-0.0533, 0.0779, -0.2461], [-0.1089, -0.101, -0.3317], [-0.3021, -0.0511, 0.0733], [-0.237, 0.0867, 0.1662], [-0.2743, -0.067, 0.2483], [0.3018, -0.0828, 0.1196], [0.2005, 0.0557, 0.1669], [0.2195, 0.1839, -0.0451]],
 "forces": [[-2019.0, -1989.0, -2351.0], [-25.0, -30.0, -404.0], [44.0, 9.0, 114.0], [-1.0, 15.0, -23.0], [-10.0, -1.0, -25.0], [3.0, 16.0, 20.0], [-8.0, 3.0, -7.0], [1.0, 8.0, -2.0], [-1.0, -1.0, -1.0], [-133.0, -196.0, -172.0], [-198.0, -131.0, -171.0], [2340.0, 2315.0, 3047.0], [-6.0, -4.0, -5.0], [0.0, -9.0, -4.0], [8.0, 1.0, -13.0], [7.0, -8.0, -1.0], [-4.0, -1.0, -1.0], [1.0, 4.0, -2.0]]}

**N#C[C@](N)([SiH3])CN**

{"atoms": ["N", "C", "C", "N", "Si", "C", "N", "H", "H", "H", "H", "H", "H", "H", "H", "H"],
 "positions": [[-0.13, 0.1546, 0.1906], [-0.0698, 0.1019, 0.1068], [0.0069, 0.0365, -0.0008], [0.1515, 0.0547, 0.0122], [-0.0434, 0.109, -0.1691], [-0.0228, -0.1139, 0.0036], [0.0223, -0.1689, 0.1309], [0.1748, 0.1518, 0.0283], [0.1834, 0.0008, 0.0921], [0.0175, 0.0246, -0.2733], [0.0082, 0.2468, -0.1766], [-0.1903, 0.1088, -0.1819], [0.035, -0.1604, -0.0762], [-0.1292, -0.1303, -0.0166], [0.0289, -0.2696, 0.1262], [-0.063, -0.1397, 0.2268]],
 "forces": [[-24.0, 22.0, 28.0], [19.0, -44.0, -32.0], [13.0, 9.0, 26.0], [-2.0, 4.0, -1.0], [2.0, 13.0, -8.0], [-357.0, 74.0, 193.0], [-2623.0, 1347.0, 3429.0], [1.0, -11.0, -2.0], [-10.0, 8.0, 10.0], [1.0, -4.0, -3.0], [0.0, -7.0, 2.0], [-1.0, -1.0, 1.0], [73.0, -58.0, 27.0], [43.0, 1.0, -40.0], [-303.0, -77.0, 204.0], [3169.0, -1278.0, -3834.0]]}